Computed enthalpies of homolysis of CCC=CCS(C)(=O)=O (isolated molecules, 298.15 K, machine-learned potential, ±2 kJ/mol)

bond	radicals formed	enthalpy of homolysis (kJ/mol)
C-S	[CH2]C=CCC + C[S](=O)=O	246
C-S	CCC=CC[S](=O)=O + [CH3]	302
C-C	[CH3] + [CH2]C=CCS(C)(=O)=O	314
C-H	C[CH]C=CCS(C)(=O)=O + [H]	354
C-H	CCC=C[CH]S(C)(=O)=O + [H]	366
C-C	[CH2]C + [CH]=CCS(C)(=O)=O	424
C-H	[CH2]CC=CCS(C)(=O)=O + [H]	426
C-H	[CH2]S(=O)(=O)CC=CCC + [H]	438
C-C	[CH]=CCC + [CH2]S(C)(=O)=O	442
C-H	CC[C]=CCS(C)(=O)=O + [H]	454
C-H	CCC=[C]CS(C)(=O)=O + [H]	460